Conformers of C#CC[C@@H]1C=CCC[C@@H]1Oc1ccccc1 (computed, gas phase, atoms numbered as in the SMILES, hydrogens last, ±0.4 kJ/mol)

{"conformer": "1", "shape": "C2-C3-C4-C5 -177°; C8-C9-O10-C11 74°; C9-O10-C11-C12 -171°", "energy_above_the_lowest_kj_per_mol": 0.00}
{"conformer": "2", "shape": "C2-C3-C4-C5 -65°; C8-C9-O10-C11 72°; C9-O10-C11-C12 -169°", "energy_above_the_lowest_kj_per_mol": 2.06}
{"conformer": "3", "shape": "C2-C3-C4-C5 -58°; C8-C9-O10-C11 166°; C9-O10-C11-C12 -10°", "energy_above_the_lowest_kj_per_mol": 2.74}